# Reaction enthalpies from bond strengths, calculated (gas phase, 298.15 K, bond dissociation enthalpies in kcal/mol, from a machine-learned potential, ±0.6 kcal/mol)

CC(=Cc1ccc(N)cc1)C(=O)O + CCl -> C + CC(=Cc1ccc(N)c(Cl)c1)C(=O)O; broken H-C in CC(=Cc1ccc(N)cc1)C(=O)O 113.3, C-Cl in CCl 83.6; formed H-C in C 104.7, C-Cl in CC(=Cc1ccc(N)c(Cl)c1)C(=O)O 98.5; ΔH 196.9 - 203.2 = -6.3 kcal/mol

CC(=O)OCC(=O)OCC1CC1 + C -> COC(=O)COC(C)=O + CC1CC1; broken O-C in CC(=O)OCC(=O)OCC1CC1 89.3, C-H in C 104.7; formed O-C in COC(=O)COC(C)=O 89.7, C-H in CC1CC1 98.5; ΔH 194.0 - 188.2 = 5.8 kcal/mol

CC(S)CS + O -> CC(O)S + CS; broken C-C in CC(S)CS 77.9, O-H in O 118.6; formed C-O in CC(O)S 91.3, C-H in CS 94.8; ΔH 196.5 - 186.1 = 10.4 kcal/mol